# Computed bond strengths (isolated molecules, 298.15 K, machine-learned potential, ±0.5 kcal/mol)

## CN(C)CN=CCC(F)(F)F

bond	radicals formed	bond dissociation enthalpy (kcal/mol)
C-N	C[N]C + [CH2]N=CCC(F)(F)F	69.8
C-N	[CH2]N(C)C + [N]=CCC(F)(F)F	70.5
C-H	CN(C)[CH]N=CCC(F)(F)F + hydrogen atom ([H])	75.9
C-N	methyl radical ([CH3]) + C[N]CN=CCC(F)(F)F	81.4
C-C	[CH2]C=NCN(C)C + F[C](F)F	88.9
C-C	[CH]=NCN(C)C + [CH2]C(F)(F)F	91.5
C-H	CN(C)CN=C[CH]C(F)(F)F + hydrogen atom ([H])	92.4
C-H	[CH2]N(C)CN=CCC(F)(F)F + hydrogen atom ([H])	93.3
C-H	CN(C)CN=[C]CC(F)(F)F + hydrogen atom ([H])	97.3
C-F	CN(C)CN=CC[C](F)F + fluorine atom ([F])	127.5

## CN(C)CN=CCC(N)=O

bond	radicals formed	bond dissociation enthalpy (kcal/mol)
C-N	C[N]C + [CH2]N=CCC(N)=O	70.3
C-N	[CH2]N(C)C + [N]=CCC(N)=O	71.3
C-H	CN(C)[CH]N=CCC(N)=O + hydrogen atom ([H])	77.2
C-C	[CH2]C=NCN(C)C + N[C]=O	77.8
C-N	methyl radical ([CH3]) + C[N]CN=CCC(N)=O	81.6
C-H	CN(C)CN=C[CH]C(N)=O + hydrogen atom ([H])	86.0
C-C	[CH]=NCN(C)C + [CH2]C(N)=O	87.9
C-H	[CH2]N(C)CN=CCC(N)=O + hydrogen atom ([H])	94.3
C-H	CN(C)CN=[C]CC(N)=O + hydrogen atom ([H])	96.3
C-N	CN(C)CN=CC[C]=O + amino radical ([NH2])	100.9
N-H	CN(C)CN=CCC([NH])=O + hydrogen atom ([H])	114.3

## CN(C)CN=CCC1CC1

bond	radicals formed	bond dissociation enthalpy (kcal/mol)
C-N	[CH2]N(C)C + [N]=CCC1CC1	68.6
C-N	C[N]C + [CH2]N=CCC1CC1	70.1
C-H	CN(C)[CH]N=CCC1CC1 + hydrogen atom ([H])	78.0
C-N	methyl radical ([CH3]) + C[N]CN=CCC1CC1	80.9
C-H	CN(C)CN=C[CH]C1CC1 + hydrogen atom ([H])	84.9
C-C	[CH]=NCN(C)C + [CH2]C1CC1	86.8
C-C	[CH2]C=NCN(C)C + [CH]1CC1	87.5
C-H	[CH2]N(C)CN=CCC1CC1 + hydrogen atom ([H])	93.3
C-H	CN(C)CN=[C]CC1CC1 + hydrogen atom ([H])	96.2
C-H	CN(C)CN=CC[C]1CC1 + hydrogen atom ([H])	106.4
C-H	CN(C)CN=CCC1[CH]C1 + hydrogen atom ([H])	108.8

## CN(C)CN=CCC=O

bond	radicals formed	bond dissociation enthalpy (kcal/mol)
C-N	[CH2]N(C)C + [N]=CCC=O	69.6
C-N	C[N]C + [CH2]N=CCC=O	70.0
C-C	[CH2]C=NCN(C)C + formyl radical ([CH]=O)	71.7
C-H	CN(C)[CH]N=CCC=O + hydrogen atom ([H])	76.2
C-N	methyl radical ([CH3]) + C[N]CN=CCC=O	80.8
C-C	[CH]=NCN(C)C + [CH2]C=O	81.9
C-H	CN(C)CN=C[CH]C=O + hydrogen atom ([H])	84.4
C-H	CN(C)CN=CC[C]=O + hydrogen atom ([H])	89.3
C-H	[CH2]N(C)CN=CCC=O + hydrogen atom ([H])	93.3
C-H	CN(C)CN=[C]CC=O + hydrogen atom ([H])	96.4

## CN(C)CN=CCCc1ccccc1

bond	radicals formed	bond dissociation enthalpy (kcal/mol)
C-C	[CH2]C=NCN(C)C + benzyl radical ([CH2]c1ccccc1)	67.6
C-N	[CH2]N(C)C + [N]=CCCc1ccccc1	69.8
C-N	C[N]C + [CH2]N=CCCc1ccccc1	71.1
C-H	CN(C)[CH]N=CCCc1ccccc1 + hydrogen atom ([H])	79.1
C-N	methyl radical ([CH3]) + C[N]CN=CCCc1ccccc1	81.0
C-H	CN(C)CN=CC[CH]c1ccccc1 + hydrogen atom ([H])	87.9
C-H	CN(C)CN=C[CH]Cc1ccccc1 + hydrogen atom ([H])	88.4
C-C	[CH]=NCN(C)C + [CH2]Cc1ccccc1	91.2
C-H	[CH2]N(C)CN=CCCc1ccccc1 + hydrogen atom ([H])	92.7
C-H	CN(C)CN=[C]CCc1ccccc1 + hydrogen atom ([H])	95.9
C-C	[CH2]CC=NCN(C)C + phenyl radical ([c]1ccccc1)	103.8
C-H	CN(C)CN=CCCc1[c]cccc1 + hydrogen atom ([H])	111.7
C-H	CN(C)CN=CCCc1c[c]ccc1 + hydrogen atom ([H])	112.4
C-H	CN(C)CN=CCCc1cc[c]cc1 + hydrogen atom ([H])	112.9

## CN(C)CN=CCN

bond	radicals formed	bond dissociation enthalpy (kcal/mol)
C-N	[CH2]N(C)C + [N]=CCN	69.2
C-N	C[N]C + [CH2]N=CCN	70.4
C-N	[CH2]C=NCN(C)C + amino radical ([NH2])	75.1
C-H	CN(C)CN=C[CH]N + hydrogen atom ([H])	77.2
C-H	CN(C)[CH]N=CCN + hydrogen atom ([H])	78.4
C-N	methyl radical ([CH3]) + C[N]CN=CCN	80.6
C-C	[CH]=NCN(C)C + [CH2]N	82.9
C-H	[CH2]N(C)CN=CCN + hydrogen atom ([H])	92.7
C-H	CN(C)CN=[C]CN + hydrogen atom ([H])	96.3
N-H	CN(C)CN=CC[NH] + hydrogen atom ([H])	100.1

## CN(C)CN=CCO

bond	radicals formed	bond dissociation enthalpy (kcal/mol)
C-N	C[N]C + [CH2]N=CCO	70.7
C-N	[CH2]N(C)C + [N]=CCO	72.3
C-H	CN(C)CN=C[CH]O + hydrogen atom ([H])	79.1
C-H	CN(C)[CH]N=CCO + hydrogen atom ([H])	80.1
C-N	methyl radical ([CH3]) + C[N]CN=CCO	80.8
C-O	[CH2]C=NCN(C)C + hydroxyl radical ([OH])	85.1
C-C	[CH]=NCN(C)C + [CH2]O	88.6
C-H	[CH2]N(C)CN=CCO + hydrogen atom ([H])	93.2
C-H	CN(C)CN=[C]CO + hydrogen atom ([H])	98.3
O-H	CN(C)CN=CC[O] + hydrogen atom ([H])	108.6

## CN(C)CN=CC[N+](=O)[O-]

bond	radicals formed	bond dissociation enthalpy (kcal/mol)
C-N	[CH2]C=NCN(C)C + O=[N+][O-]	47.9
C-N	C[N]C + [CH2]N=CC[N+](=O)[O-]	69.5
C-N	[CH2]N(C)C + [N]=CC[N+](=O)[O-]	71.2
C-H	CN(C)[CH]N=CC[N+](=O)[O-] + hydrogen atom ([H])	73.9
C-N	methyl radical ([CH3]) + C[N]CN=CC[N+](=O)[O-]	81.1
C-C	[CH]=NCN(C)C + [CH2][N+](=O)[O-]	87.7
C-H	CN(C)CN=C[CH][N+](=O)[O-] + hydrogen atom ([H])	88.4
C-H	[CH2]N(C)CN=CC[N+](=O)[O-] + hydrogen atom ([H])	93.2
C-H	CN(C)CN=[C]C[N+](=O)[O-] + hydrogen atom ([H])	97.7